Calculated torsional energies (gas phase, the rest relaxed at each angle, atoms numbered as in the SMILES, hydrogens last, machine-learned potential, ±0.004 eV)

O=C1C[C@@H]1[N+](=O)[O-]:

C3-C4-N5-O6 angle (degrees)	torsional energy (eV)
0	0.020
60	0.195
120	0.070
180	0.017
240	0.196
300	0.075

CC(=N)P(C)C:

C1-C2-P4-C5 angle (degrees)	torsional energy (eV)
0	0.066
60	0.000
120	0.062
180	0.016
240	0.062
300	0.000

CCC(=O)OC:

C2-C3-O5-C6 angle (degrees)	torsional energy (eV)
0	0.318
60	0.509
120	0.386
180	0.000
240	0.386
300	0.509

CC=C=CCF:

C3-C4-C5-F6 angle (degrees)	torsional energy (eV)
0	0.058
60	0.096
120	0.000
180	0.090
240	0.000
300	0.096